Calculated positions (Å) and forces (eV/Å, ±0.009), distorted molecules. Atoms in the order of the SMILES, hydrogens last

## CC[C@@H]([SiH3])Br

Energy above the relaxed shape: 0.15 eV

atom x y z Fx Fy Fz
C1 -1.73 1.06 0.58 1.46 -0.02 0.24
C2 -0.59 -0.03 0.58 -0.98 1.66 1.35
C3 0.42 0.14 -0.49 1.32 0.24 -0.92
Si4 1.87 -1.10 -0.43 -1.21 0.02 0.53
Br5 -0.39 -0.12 -2.27 -0.03 0.01 -0.01
H6 -2.28 1.01 -0.36 -0.01 0.14 0.19
H7 -1.24 2.07 0.70 -0.59 -0.93 -0.23
H8 -2.41 0.92 1.43 0.14 -0.03 -0.29
H9 -0.04 0.04 1.55 -0.31 -0.07 -0.47
H10 -1.03 -1.00 0.53 -0.30 -0.80 -0.05
H11 0.81 1.18 -0.54 -0.28 -0.50 0.11
H12 1.28 -2.46 -0.48 0.18 0.21 0.04
H13 2.78 -0.89 -1.51 0.50 0.13 -0.63
H14 2.56 -0.87 0.86 0.11 -0.08 0.14

## ClCN1C=CCC1

Energy above the relaxed shape: 0.18 eV

atom x y z Fx Fy Fz
Cl1 0.01 -0.16 2.92 0.35 0.07 -0.45
C2 1.15 -0.61 1.49 -1.72 -2.23 -0.47
N3 0.67 -0.26 0.20 0.04 -0.10 1.12
C4 0.62 1.09 -0.13 0.42 1.44 -0.22
C5 -0.32 1.38 -1.04 0.11 -1.46 0.70
C6 -1.03 0.07 -1.38 -0.77 1.03 -0.81
C7 -0.61 -0.83 -0.26 0.75 -2.05 0.21
H8 1.18 -1.73 1.58 0.10 1.32 -0.10
H9 2.08 -0.17 1.72 0.89 0.62 0.20
H10 1.35 1.78 0.32 -0.38 -0.43 -0.25
H11 -0.48 2.31 -1.53 -0.10 0.75 -0.28
H12 -2.13 0.18 -1.45 0.53 -0.05 0.05
H13 -0.68 -0.26 -2.36 -0.01 -0.18 0.09
H14 -1.34 -0.86 0.55 -0.02 0.35 0.13
H15 -0.44 -1.89 -0.55 -0.20 0.93 0.08

## CC(=O)C[C@@H](F)CF

Energy above the relaxed shape: 5.72 eV

atom x y z Fx Fy Fz
C1 -1.61 -0.55 1.54 -6.98 -3.69 3.83
C2 -0.69 0.26 0.97 0.02 4.29 -9.09
O3 -1.23 1.29 0.45 2.68 -0.89 1.61
C4 0.73 -0.37 0.21 -5.06 -1.04 7.93
C5 1.33 0.60 -0.60 0.88 -3.99 -4.33
F6 2.65 0.20 -0.56 1.94 -0.09 -0.94
C7 0.79 0.53 -2.03 -12.38 -3.02 10.06
F8 0.46 -0.68 -2.45 0.36 -1.86 -0.56
H9 -2.75 -0.14 1.87 3.49 -0.30 -1.10
H10 -1.19 -0.89 2.41 0.85 -0.99 3.02
H11 -1.93 -1.55 1.17 0.86 0.70 -1.05
H12 1.16 -0.36 1.29 0.73 -0.91 -2.10
H13 0.42 -1.39 -0.14 0.73 1.21 0.15
H14 1.38 1.52 -0.29 -0.67 5.02 1.86
H15 -0.37 1.18 -2.03 3.53 -1.55 0.33
H16 1.31 0.98 -2.56 9.03 7.09 -9.61

## N#CC[C@@H]1NC(=O)[C@H]1C=O

Energy above the relaxed shape: 5.61 eV

atom x y z Fx Fy Fz
N1 -0.20 1.97 3.41 -1.73 -0.08 -9.93
C2 -0.45 1.91 2.12 0.61 -1.79 9.22
C3 -0.76 1.19 0.64 5.70 11.28 4.65
C4 -0.05 0.06 0.58 3.75 -6.73 -5.08
N5 1.45 -0.20 0.53 -4.24 2.11 -0.28
C6 1.55 -0.33 -0.82 1.75 -4.93 -1.74
O7 2.42 -0.96 -1.46 -1.34 2.59 1.05
C8 0.05 -0.32 -1.09 -1.63 3.90 0.43
C9 -0.73 -1.57 -1.54 9.19 6.63 -6.93
O10 -1.27 -2.17 -0.80 -7.27 -7.14 7.64
H11 -0.26 2.28 0.30 -1.04 -3.17 -1.11
H12 -1.72 1.27 0.53 -5.48 -0.22 -0.88
H13 -0.51 -0.79 1.01 -0.54 -0.70 0.81
H14 1.93 0.01 1.34 2.33 0.37 1.39
H15 -0.31 0.61 -1.74 0.89 -1.84 1.27
H16 -0.34 -1.87 -2.53 -0.95 -0.27 -0.50

## O=C(O)CCO[SiH2]CF

Energy above the relaxed shape: 1.41 eV

atom x y z Fx Fy Fz
O1 1.41 -0.47 -1.34 4.15 1.71 7.77
C2 2.05 -0.18 -0.08 -2.63 -1.78 -6.22
O3 3.23 -0.72 0.28 -1.28 0.33 -0.84
C4 1.52 0.76 0.98 -0.24 -0.16 -0.55
C5 0.04 1.00 0.83 -0.12 -0.01 -0.02
O6 -0.63 -0.22 1.10 0.07 0.08 0.06
Si7 -1.98 -0.72 0.31 0.00 -0.05 -0.12
C8 -1.84 -0.44 -1.54 -0.03 -0.07 -0.02
F9 -2.00 0.93 -1.82 0.00 0.04 0.00
H10 3.51 -1.27 -0.46 0.02 -0.06 -0.09
H11 2.07 1.70 0.88 0.02 0.00 -0.04
H12 1.76 0.35 1.96 0.03 -0.09 -0.04
H13 -0.28 1.75 1.54 0.01 -0.01 0.01
H14 -0.18 1.35 -0.18 0.03 -0.01 0.01
H15 -2.10 -2.16 0.58 0.00 0.01 0.01
H16 -3.18 0.00 0.79 0.00 0.01 0.02
H17 -2.62 -0.98 -2.09 0.00 0.02 0.02
H18 -0.87 -0.74 -1.93 -0.01 0.01 0.03

## C[C@@H]1C=CCC[C@H]1N(C)C

Energy above the relaxed shape: 1.81 eV

atom x y z Fx Fy Fz
C1 -1.02 1.45 1.69 1.34 2.67 0.86
C2 0.01 1.27 0.63 0.09 -4.59 -0.97
C3 0.02 2.30 -0.45 0.02 -0.71 2.77
C4 0.07 2.16 -1.73 -0.05 -3.24 -2.30
C5 0.14 0.74 -2.33 2.12 2.82 0.63
C6 0.51 -0.27 -1.38 4.18 -0.89 4.34
C7 -0.23 -0.24 -0.01 -0.60 3.86 -2.60
N8 -0.09 -1.27 0.88 1.37 -2.59 2.19
C9 1.31 -1.60 1.28 0.09 1.15 -2.03
C10 -0.81 -2.54 0.51 -1.22 4.27 1.04
H11 -1.97 1.58 1.26 -1.20 0.01 -0.26
H12 -0.77 2.38 2.27 -0.48 -0.37 -0.60
H13 -1.01 0.73 2.47 -0.07 -1.25 0.26
H14 0.99 1.12 1.09 0.16 0.67 0.01
H15 -0.03 3.21 0.01 -0.12 2.72 0.57
H16 0.03 2.94 -2.42 -0.01 1.24 -0.68
H17 -0.74 0.42 -2.68 -3.85 -0.51 -1.97
H18 0.86 0.71 -3.12 0.33 0.20 -0.78
H19 0.51 -1.27 -1.73 -0.43 -1.24 -0.93
H20 1.62 -0.15 -1.09 -1.18 0.01 -0.47
H21 -1.24 -0.26 -0.38 -0.97 0.22 0.42
H22 1.85 -2.04 0.41 -0.14 0.12 0.51
H23 1.91 -0.66 1.53 -0.93 -1.20 0.14
H24 1.30 -2.35 2.04 0.06 -0.06 0.72
H25 -0.71 -3.16 1.35 -0.03 -1.32 1.18
H26 -1.88 -2.19 0.41 0.94 -0.92 -0.16
H27 -0.42 -2.96 -0.35 0.58 -1.09 -1.88